## Calculated bond dissociation enthalpies (gas phase, 298.15 K, some bonds left out, ±0.02 eV)

### N#CCC(=O)OCCl

| bond | radicals formed | bond dissociation enthalpy (eV) |
| --- | --- | --- |
| C-Cl | [CH2]OC(=O)CC#N + chlorine atom, [Cl] | 3.570 |
| C-C | [CH2]C#N + O=[C]OCCl | 3.589 |
| C-O | N#CCC([O])=O + [CH2]Cl | 3.798 |
| C-H | N#C[CH]C(=O)OCCl + hydrogen atom, [H] | 3.938 |
| C-O | N#CC[C]=O + [O]CCl | 4.180 |
| C-H | N#CCC(=O)O[CH]Cl + hydrogen atom, [H] | 4.294 |
| C-C | [C]#N + [CH2]C(=O)OCCl | 4.849 |

### NCOC(=O)CO

| bond | radicals formed | bond dissociation enthalpy (eV) |
| --- | --- | --- |
| C-H | NCOC(=O)[CH]O + hydrogen atom, [H] | 3.677 |
| C-C | NCO[C]=O + [CH2]O | 3.891 |
| C-O | [CH2]N + [O]C(=O)CO | 3.930 |
| C-O | [CH2]C(=O)OCN + hydroxyl radical, [OH] | 3.953 |
| C-N | amino radical, [NH2] + [CH2]OC(=O)CO | 3.960 |
| C-H | N[CH]OC(=O)CO + hydrogen atom, [H] | 4.203 |
| C-O | NC[O] + O=[C]CO | 4.381 |
| N-H | [NH]COC(=O)CO + hydrogen atom, [H] | 4.503 |
| O-H | NCOC(=O)C[O] + hydrogen atom, [H] | 4.757 |

### CC(C)C1CS1

| bond | radicals formed | bond dissociation enthalpy (eV) |
| --- | --- | --- |
| C-C | isopropyl radical, C[CH]C + [CH]1CS1 | 3.975 |
| C-H | CC(C)[C]1CS1 + hydrogen atom, [H] | 4.358 |
| C-H | CC(C)C1[CH]S1 + hydrogen atom, [H] | 4.391 |
| C-H | [CH2]C(C)C1CS1 + hydrogen atom, [H] | 4.418 |

### CSC1C=N1

| bond | radicals formed | bond dissociation enthalpy (eV) |
| --- | --- | --- |
| C-S | methyl radical, [CH3] + [S]C1C=N1 | 3.040 |
| C-S | C[S] + [CH]1C=N1 | 3.365 |
| C-H | [CH2]SC1C=N1 + hydrogen atom, [H] | 4.113 |
| C-H | CSC1[C]=N1 + hydrogen atom, [H] | 4.165 |
| C-H | CS[C]1C=N1 + hydrogen atom, [H] | 4.250 |

### C1=CC2C=CC(C1)C2

| bond | radicals formed | bond dissociation enthalpy (eV) |
| --- | --- | --- |
| C-H | [CH]1C=CC2C=CC1C2 + hydrogen atom, [H] | 3.647 |
| C-H | C1=CC2C=C[C](C1)C2 + hydrogen atom, [H] | 4.444 |
| C-H | [CH]1C2C=CCC1C=C2 + hydrogen atom, [H] | 4.461 |
| C-H | C1=C[C]2C=CC(C1)C2 + hydrogen atom, [H] | 4.514 |
| C-H | [C]1=CC2C=CC(C1)C2 + hydrogen atom, [H] | 4.724 |
| C-H | [C]1=CCC2C=CC1C2 + hydrogen atom, [H] | 4.768 |
| C-H | [C]1=CC2C=CCC1C2 + hydrogen atom, [H] | 4.928 |
| C-H | [C]1=CC2CC=CC1C2 + hydrogen atom, [H] | 4.932 |

### O=C(C=CCCO)CS

| bond | radicals formed | bond dissociation enthalpy (eV) |
| --- | --- | --- |
| C-S | [CH2]C(=O)C=CCCO + sulfanyl radical, [SH] | 2.951 |
| C-C | [CH2]C=CC(=O)CS + [CH2]O | 3.039 |
| C-C | O=[C]C=CCCO + [CH2]S | 3.332 |
| C-H | O=C([CH]S)C=CCCO + hydrogen atom, [H] | 3.494 |
| C-H | O=C(C=C[CH]CO)CS + hydrogen atom, [H] | 3.661 |
| S-H | O=C(C=CCCO)C[S] + hydrogen atom, [H] | 3.808 |
| C-H | O=C(C=CC[CH]O)CS + hydrogen atom, [H] | 4.021 |
| C-O | [CH2]CC=CC(=O)CS + hydroxyl radical, [OH] | 4.147 |
| C-C | O=[C]CS + [CH]=CCCO | 4.205 |
| C-C | [CH]=CC(=O)CS + [CH2]CO | 4.450 |
| O-H | [O]CCC=CC(=O)CS + hydrogen atom, [H] | 4.610 |
| C-H | O=C(C=[C]CCO)CS + hydrogen atom, [H] | 4.637 |
| C-H | O=C([C]=CCCO)CS + hydrogen atom, [H] | 4.689 |

### O=[N+]([O-])c1ccsn1

| bond | radicals formed | bond dissociation enthalpy (eV) |
| --- | --- | --- |
| C-N | O=[N+][O-] + [c]1ccsn1 | 2.902 |
| C-H | O=[N+]([O-])c1c[c]sn1 + hydrogen atom, [H] | 5.097 |
| C-H | O=[N+]([O-])c1[c]csn1 + hydrogen atom, [H] | 5.155 |